Computed conformers (gas phase, atoms numbered as in the SMILES, hydrogens last, machine-learned potential, ±0.004 eV)

C=C[C@H](S/C=C\CF)c1ccc(C#N)cc1:

{"conformer": "1", "shape": "C1-C2-C3-S4 -113°; C2-C3-S4-C5 62°; C3-S4-C5-C6 147°; C5-C6-C7-F8 -141°; C2-C3-C9-C10 -119°", "delta_e_ev": 0.000}
{"conformer": "2", "shape": "C1-C2-C3-S4 125°; C2-C3-S4-C5 173°; C3-S4-C5-C6 147°; C5-C6-C7-F8 -137°; C2-C3-C9-C10 -101°", "delta_e_ev": 0.018}
{"conformer": "3", "shape": "C1-C2-C3-S4 -115°; C2-C3-S4-C5 60°; C3-S4-C5-C6 -152°; C5-C6-C7-F8 137°; C2-C3-C9-C10 59°", "delta_e_ev": 0.021}
{"conformer": "4", "shape": "C1-C2-C3-S4 -112°; C2-C3-S4-C5 -176°; C3-S4-C5-C6 -148°; C5-C6-C7-F8 140°; C2-C3-C9-C10 65°", "delta_e_ev": 0.023}

C=C[C@H](S/C=C/CF)c1ccccc1:

{"conformer": "1", "shape": "C1-C2-C3-S4 -113°; C2-C3-S4-C5 61°; C3-S4-C5-C6 150°; C5-C6-C7-F8 121°; C2-C3-C9-C10 -116°", "delta_e_ev": 0.000}
{"conformer": "2", "shape": "C1-C2-C3-S4 -113°; C2-C3-S4-C5 62°; C3-S4-C5-C6 147°; C5-C6-C7-F8 3°; C2-C3-C9-C10 -120°", "delta_e_ev": 0.019}
{"conformer": "3", "shape": "C1-C2-C3-S4 -113°; C2-C3-S4-C5 62°; C3-S4-C5-C6 -147°; C5-C6-C7-F8 -2°; C2-C3-C9-C10 -118°", "delta_e_ev": 0.036}
{"conformer": "4", "shape": "C1-C2-C3-S4 4°; C2-C3-S4-C5 -178°; C3-S4-C5-C6 -147°; C5-C6-C7-F8 -122°; C2-C3-C9-C10 -123°", "delta_e_ev": 0.038}
{"conformer": "5", "shape": "C1-C2-C3-S4 -109°; C2-C3-S4-C5 -173°; C3-S4-C5-C6 167°; C5-C6-C7-F8 -115°; C2-C3-C9-C10 -112°", "delta_e_ev": 0.041}

C=C[C@H](S/C=C/CN)C(=O)O:

{"conformer": "1", "shape": "C1-C2-C3-S4 -111°; C2-C3-S4-C5 -57°; C3-S4-C5-C6 140°; C5-C6-C7-N8 127°; C6-C7-N8-H20 175°", "delta_e_ev": 0.000}
{"conformer": "2", "shape": "C1-C2-C3-S4 -110°; C2-C3-S4-C5 -57°; C3-S4-C5-C6 140°; C5-C6-C7-N8 -113°; C6-C7-N8-H20 54°", "delta_e_ev": 0.008}
{"conformer": "3", "shape": "C1-C2-C3-S4 -107°; C2-C3-S4-C5 -62°; C3-S4-C5-C6 -126°; C5-C6-C7-N8 -114°; C6-C7-N8-H20 52°", "delta_e_ev": 0.021}
{"conformer": "4", "shape": "C1-C2-C3-S4 -112°; C2-C3-S4-C5 -54°; C3-S4-C5-C6 142°; C5-C6-C7-N8 -1°; C6-C7-N8-H20 174°", "delta_e_ev": 0.022}
{"conformer": "5", "shape": "C1-C2-C3-S4 -111°; C2-C3-S4-C5 -53°; C3-S4-C5-C6 139°; C5-C6-C7-N8 -2°; C6-C7-N8-H20 174°", "delta_e_ev": 0.022}

C=C[C@H](S/C=C\CN)C(=O)O:

{"conformer": "1", "shape": "C1-C2-C3-S4 -111°; C2-C3-S4-C5 -57°; C3-S4-C5-C6 145°; C5-C6-C7-N8 -126°; C6-C7-N8-H20 -61°", "delta_e_ev": 0.000}
{"conformer": "2", "shape": "C1-C2-C3-S4 -105°; C2-C3-S4-C5 -45°; C3-S4-C5-C6 -105°; C5-C6-C7-N8 122°; C6-C7-N8-H20 -69°", "delta_e_ev": 0.001}
{"conformer": "3", "shape": "C1-C2-C3-S4 -114°; C2-C3-S4-C5 -180°; C3-S4-C5-C6 155°; C5-C6-C7-N8 -138°; C6-C7-N8-H20 -175°", "delta_e_ev": 0.017}
{"conformer": "4", "shape": "C1-C2-C3-S4 -111°; C2-C3-S4-C5 -68°; C3-S4-C5-C6 -169°; C5-C6-C7-N8 137°; C6-C7-N8-H20 176°", "delta_e_ev": 0.023}
{"conformer": "5", "shape": "C1-C2-C3-S4 -114°; C2-C3-S4-C5 71°; C3-S4-C5-C6 150°; C5-C6-C7-N8 -136°; C6-C7-N8-H20 68°", "delta_e_ev": 0.026}

C=C[C@H](S/C=C\CN)c1ccccc1:

{"conformer": "1", "shape": "C1-C2-C3-S4 -114°; C2-C3-S4-C5 63°; C3-S4-C5-C6 155°; C5-C6-C7-N8 -138°; C6-C7-N8-H23 -175°", "delta_e_ev": 0.000}
{"conformer": "2", "shape": "C1-C2-C3-S4 126°; C2-C3-S4-C5 173°; C3-S4-C5-C6 -155°; C5-C6-C7-N8 138°; C6-C7-N8-H23 176°", "delta_e_ev": 0.016}
{"conformer": "3", "shape": "C1-C2-C3-S4 -115°; C2-C3-S4-C5 61°; C3-S4-C5-C6 -158°; C5-C6-C7-N8 137°; C6-C7-N8-H23 176°", "delta_e_ev": 0.018}
{"conformer": "4", "shape": "C1-C2-C3-S4 -118°; C2-C3-S4-C5 -66°; C3-S4-C5-C6 -108°; C5-C6-C7-N8 123°; C6-C7-N8-H23 -70°", "delta_e_ev": 0.035}

C=C[C@H](S/C=C\CO)C(C)(C)C:

{"conformer": "1", "shape": "C1-C2-C3-S4 -115°; C2-C3-S4-C5 67°; C3-S4-C5-C6 152°; C5-C6-C7-O8 -132°; C6-C7-O8-H21 59°", "delta_e_ev": 0.000}
{"conformer": "2", "shape": "C1-C2-C3-S4 -114°; C2-C3-S4-C5 68°; C3-S4-C5-C6 148°; C5-C6-C7-O8 -64°; C6-C7-O8-H21 59°", "delta_e_ev": 0.037}
{"conformer": "3", "shape": "C1-C2-C3-S4 -116°; C2-C3-S4-C5 64°; C3-S4-C5-C6 -156°; C5-C6-C7-O8 147°; C6-C7-O8-H21 177°", "delta_e_ev": 0.055}